# Computed heats of reaction (isolated molecules, 298.15 K, machine-learned potential, ±0.8 kcal/mol)

reaction	type	ΔH (kcal/mol)	ΔG (kcal/mol)	log10 K
COCCC(O)C#N + ClCl → N#CC(O)CCOCCl + Cl	chlorination of a saturated carbon	-31.0	-30.3	22.2
COCCC(O)C#N → COCC=CC#N + O	loss of water	9.1	-2.8	2.0
COCCC(O)C#N + ClCl → COC(Cl)CC(O)C#N + Cl	chlorination of a saturated carbon	-33.0	-32.3	23.7
COCCC(O)C#N → COCCC(=O)C#N + [H][H]	loss of hydrogen from the alcohol	21.9	12.4	-9.1
COCCC(O)C=O + OO → COCCC(O)C(=O)O + O	oxidation of the C(=O)-H group with hydrogen peroxide	-87.3	-85.8	62.9
COCCC(O)C=O → COCC=CC=O + O	loss of water	10.8	-1.0	0.7
COCCC(O)C=O + O → COCCC(O)C(O)O	hydration of the carbonyl group	-7.5	5.1	-3.7
COCCC(O)C=O + CO → COCCC(O)C(O)OC	addition of methanol to the carbonyl group	-12.0	1.2	-0.9
COCCC(O)c1ccc(C(F)(F)F)cc1 → COCC=Cc1ccc(C(F)(F)F)cc1 + O	loss of water	10.6	-1.5	1.1
COCCC(O)c1ccc(C(F)(F)F)cc1 + C → COCCCO + Cc1ccc(C(F)(F)F)cc1	exchange of groups with methane	6.1	2.6	-1.9
COCCC(O)c1ccc(C(F)(F)F)cc1 + C → CC(O)c1ccc(C(F)(F)F)cc1 + CCOC	exchange of groups with methane	4.7	1.6	-1.2
COCCC(O)c1ccc(C(F)(F)F)cc1 + ClCl → COCCC(O)c1ccc(C(F)(F)F)c(Cl)c1 + Cl	chlorination of the aromatic ring	-26.4	-25.1	18.4
COCCC(O)c1ccccc1 → COCCC(=O)c1ccccc1 + [H][H]	loss of hydrogen from the alcohol	14.1	4.4	-3.2
COCCC(O)c1ccccc1 + ClCl → COCCC(O)c1ccc(Cl)cc1 + Cl	chlorination of the aromatic ring	-29.6	-29.1	21.3
COCCC(O)c1ccccc1 + ClCl → COCCC(O)c1cccc(Cl)c1 + Cl	chlorination of the aromatic ring	-29.9	-29.2	21.4
COCCC(O)c1ccccc1 + O[N+](=O)[O-] → COCCC(O)c1ccccc1[N+](=O)[O-] + O	nitration of the aromatic ring with nitric acid	-26.6	-25.0	18.3
COc1ccc(C(O)CB(O)O)cc1 + C → CCB(O)O + COc1ccc(CO)cc1	exchange of groups with methane	11.3	7.7	-5.6
COc1ccc(C(O)CB(O)O)cc1 + ClCl → COc1ccc(C(O)CB(O)O)c(Cl)c1 + Cl	chlorination of the aromatic ring	-28.6	-27.5	20.2
COc1ccc(C(O)CB(O)O)cc1 + ClCl → COc1ccc(C(O)(Cl)CB(O)O)cc1 + Cl	chlorination of a saturated carbon	-33.2	-32.2	23.6
COc1ccc(C(O)CB(O)O)cc1 + ClCl → COc1ccc(C(O)CB(O)O)cc1Cl + Cl	chlorination of the aromatic ring	-27.6	-26.9	19.7
COc1ccc(C(O)CC2CCC2)cc1 → COc1ccc(C=CC2CCC2)cc1 + O	loss of water	7.5	-4.2	3.1
COc1ccc(C(O)CC2CCC2)cc1 → COc1ccc(C(=O)CC2CCC2)cc1 + [H][H]	loss of hydrogen from the alcohol	11.6	2.9	-2.2
COc1ccc(C(O)CC2CCC2)cc1 + C → CC1CCC1 + COc1ccc(C(C)O)cc1	exchange of groups with methane	3.4	0.9	-0.6
COc1ccc(C(O)CC2CCC2)cc1 + [H][H] → CCCCCC(O)c1ccc(OC)cc1	opening of the four-membered ring with hydrogen	-33.3	-26.5	19.4